Bonds broken and formed, calculated (gas phase, 298.15 K, bond dissociation enthalpies in kJ/mol, ±2 kJ/mol)

CC(C)CC=CC(=O)CBr + [H][H] → CC=CC(=O)CBr + CCC
Broken: C-C in CC(C)CC=CC(=O)CBr 297, H-H in [H][H] 435
Formed: C-H in CC=CC(=O)CBr 354, C-H in CCC 412
ΔH = 732 - 766 = -34 kJ/mol